**Conformers of C[P@](CS(N)(=O)=O)[C@@H]1CC[C@@H](C(=O)C[C@@H]2CCCCN2)CC1 (computed, isolated molecules, atoms numbered as in the SMILES, hydrogens last, ±0.004 eV)**

conformer: shape | ΔE (eV)
1: C1-P2-C3-S4 110°; P2-C3-S4-N5 -50°; C3-S4-N5-H28 106°; C1-P2-C8-C9 -62°; C10-C11-C12-O13 77°; P2 on C8 equatorial; C12 on C11 equatorial; C14 on C15 equatorial; hydrogen bond N20-H···O13 2.24 Å | 0.000
2: C1-P2-C3-S4 141°; P2-C3-S4-N5 -58°; C3-S4-N5-H28 -135°; C1-P2-C8-C9 173°; C10-C11-C12-O13 33°; P2 on C8 equatorial; C12 on C11 equatorial; C14 on C15 equatorial; hydrogen bond N20-H···O13 2.21 Å | 0.012
3: C1-P2-C3-S4 -59°; P2-C3-S4-N5 -79°; C3-S4-N5-H28 -116°; C1-P2-C8-C9 -62°; C10-C11-C12-O13 36°; P2 on C8 equatorial; C12 on C11 equatorial; C14 on C15 equatorial | 0.025
4: C1-P2-C3-S4 89°; P2-C3-S4-N5 -175°; C3-S4-N5-H28 117°; C1-P2-C8-C9 -64°; C10-C11-C12-O13 -148°; P2 on C8 equatorial; C12 on C11 equatorial; C14 on C15 equatorial; hydrogen bond N20-H···O13 2.24 Å | 0.056
5: C1-P2-C3-S4 -166°; P2-C3-S4-N5 -166°; C3-S4-N5-H28 -121°; C1-P2-C8-C9 -48°; C10-C11-C12-O13 -2°; P2 on C8 equatorial; C12 on C11 equatorial; C14 on C15 equatorial; hydrogen bond N20-H···O13 2.25 Å | 0.086